## Enthalpies of homolysis, computed (gas phase, 298.15 K, ±0.5 kcal/mol)

### 2-ethylthiophene (CCc1cccs1)

bond: radicals formed; enthalpy of homolysis (kcal/mol)
- C-C: methyl radical ([CH3]) + [CH2]c1cccs1; 74.9
- C-C: ethyl radical ([CH2]C) + [c]1cccs1; 107.3
- C-H: [CH2]Cc1cccs1 + hydrogen atom ([H]); 101.7
- C-H: C[CH]c1cccs1 + hydrogen atom ([H]); 84.3
- C-H: CCc1[c]ccs1 + hydrogen atom ([H]); 115.3
- C-H: CCc1c[c]cs1 + hydrogen atom ([H]); 115.2
- C-H: CCc1cc[c]s1 + hydrogen atom ([H]); 117.5

### CC(=O)NC(N)C(=O)NCC(N)=O

- C-C: methyl radical ([CH3]) + NC(=O)CNC(=O)C(N)N[C]=O; 91.5
- C-N: acetyl radical (C[C]=O) + [NH]C(N)C(=O)NCC(N)=O; 97.9
- C-N: CC([NH])=O + N[CH]C(=O)NCC(N)=O; 88.2
- C-N: CC(=O)N[CH]C(=O)NCC(N)=O + amino radical ([NH2]); 77.0
- C-C: CC(=O)N[CH]N + NC(=O)CN[C]=O; 87.0
- C-N: CC(=O)NC(N)[C]=O + [NH]CC(N)=O; 102.8
- C-N: CC(=O)NC(N)C([NH])=O + [CH2]C(N)=O; 98.0
- C-C: [CH2]NC(=O)C(N)NC(C)=O + N[C]=O; 81.2
- C-N: CC(=O)NC(N)C(=O)NC[C]=O + amino radical ([NH2]); 101.2
- C-H: [CH2]C(=O)NC(N)C(=O)NCC(N)=O + hydrogen atom ([H]); 98.1
- N-H: CC(=O)[N]C(N)C(=O)NCC(N)=O + hydrogen atom ([H]); 110.2
- C-H: CC(=O)N[C](N)C(=O)NCC(N)=O + hydrogen atom ([H]); 84.1
- N-H: CC(=O)NC([NH])C(=O)NCC(N)=O + hydrogen atom ([H]); 104.2
- N-H: CC(=O)NC(N)C(=O)[N]CC(N)=O + hydrogen atom ([H]); 111.5
- C-H: CC(=O)NC(N)C(=O)N[CH]C(N)=O + hydrogen atom ([H]); 85.7
- N-H: CC(=O)NC(N)C(=O)NCC([NH])=O + hydrogen atom ([H]); 114.1

### C#CCNCC(C)=O

- C-C: [C]#C + [CH2]NCC(C)=O; 116.3
- C-N: C#C[CH2] + CC(=O)C[NH]; 70.9
- C-N: C#CC[NH] + [CH2]C(C)=O; 78.9
- C-C: C#CCN[CH2] + acetyl radical (C[C]=O); 77.5
- C-C: C#CCNC[C]=O + methyl radical ([CH3]); 85.2
- C-H: [C]#CCNCC(C)=O + hydrogen atom ([H]); 132.4
- C-H: C#C[CH]NCC(C)=O + hydrogen atom ([H]); 80.4
- N-H: C#CC[N]CC(C)=O + hydrogen atom ([H]); 97.6
- C-H: C#CCN[CH]C(C)=O + hydrogen atom ([H]); 77.7
- C-H: C#CCNCC([CH2])=O + hydrogen atom ([H]); 97.1

### CC1(C=NO)CCC1S

- C-C: methyl radical ([CH3]) + ON=C[C]1CCC1S; 76.4
- C-C: C[C]1CCC1S + [CH]=NO; 96.1
- N-O: CC1(C=[N])CCC1S + hydroxyl radical ([OH]); 61.3
- C-S: CC1(C=NO)[CH]CC1 + sulfanyl radical ([SH]); 77.8
- C-H: [CH2]C1(C=NO)CCC1S + hydrogen atom ([H]); 101.1
- C-H: CC1([C]=NO)CCC1S + hydrogen atom ([H]); 104.0
- O-H: CC1(C=N[O])CCC1S + hydrogen atom ([H]); 85.1
- C-H: CC1(C=NO)[CH]CC1S + hydrogen atom ([H]); 102.6
- C-H: CC1(C=NO)C[CH]C1S + hydrogen atom ([H]); 100.2
- C-H: CC1(C=NO)CC[C]1S + hydrogen atom ([H]); 94.9
- S-H: CC1(C=NO)CCC1[S] + hydrogen atom ([H]); 87.2